# Computed isomers of C7H12FN (gas phase, 298.15 K, ±0.018 eV)

isomer,enthalpy above the lowest of these (eV)
C=CC1CCN(F)CC1,2.300
CC#CC[C@@H](F)N(C)C,1.830
C/N=C(\CF)C1CCC1,1.529
C=CN1CCC(F)CC1,0.583
C=C[C@@H]1CCC[C@@H](F)N1,0.267
CC(C)(C)C[C@@H](F)C#N,0.234
CC(C)(C)[C@@H](C#N)CF,0.119
CC(C)C[C@@H](F)CC#N,0.000